**Conformers, calculated (gas phase, atoms numbered as in the SMILES, hydrogens last, machine-learned potential, ±0.4 kJ/mol)**

CS(=O)(=O)c1cnnnc1C(=O)Oc1ccccc1N:

conformer: shape, ΔE (kJ/mol)
1: C1-S2-C5-C6 -105°; N9-C10-C11-O12 116°; C10-C11-O13-C14 176°; C11-O13-C14-C15 -90°; C18-C19-N20-H29 22°; hydrogen bond N20-H···O4 2.12 Å, 0.00
2: C1-S2-C5-C6 -108°; N9-C10-C11-O12 110°; C10-C11-O13-C14 173°; C11-O13-C14-C15 -106°; C18-C19-N20-H29 -163°; hydrogen bond N20-H···O3 2.11 Å, 1.88
3: C1-S2-C5-C6 106°; N9-C10-C11-O12 -117°; C10-C11-O13-C14 -179°; C11-O13-C14-C15 -77°; C18-C19-N20-H29 -26°, 3.51
4: C1-S2-C5-C6 -101°; N9-C10-C11-O12 -62°; C10-C11-O13-C14 -171°; C11-O13-C14-C15 81°; C18-C19-N20-H29 -21°; hydrogen bond N20-H···O3 2.02 Å, 4.95
5: C1-S2-C5-C6 -105°; N9-C10-C11-O12 114°; C10-C11-O13-C14 -14°; C11-O13-C14-C15 -66°; C18-C19-N20-H29 -161°, 12.31

CS(=O)(=O)c1cnnnc1F:

1: C1-S2-C5-C6 -121°, 0.00
2: C1-S2-C5-C6 0°, 16.29

CS(=O)(=O)c1cnnnc1O:

1: C1-S2-C5-C6 -89°; N9-C10-O11-H16 -171°; hydrogen bond O11-H···O3 1.83 Å, 0.00
2: C1-S2-C5-C6 -121°; N9-C10-O11-H16 -2°, 0.78
3: C1-S2-C5-C6 1°; N9-C10-O11-H16 0°, 18.13